## Computed enthalpies of isomers of C15H26O (gas phase, 298.15 K, from a machine-learned potential, ±1.1 kJ/mol)

isomer: enthalpy above the lowest of these (kJ/mol)
C1CC[C@H]2CCCC[C@H]3COC[C@@H]3[C@H]2CC1: 0
C1CC[C@H]2CCCC[C@@H]3COC[C@H]3[C@H]2CC1: 6
C1CC[C@H]2CCCC[C@H]3COC[C@H]3[C@@H]2CC1: 13
C1CC[C@H]2CCCC[C@H]3COC[C@H]3[C@H]2CC1: 32